**Calculated isomers of C9H10N2O4S (isolated molecules, 298.15 K, ±0.3 kcal/mol)**

isomer: relative enthalpy (kcal/mol)
- CS(=O)(=O)/C=N/Cc1ccc([N+](=O)[O-])cc1: 0.0
- CS(=O)(=O)/C=N\Cc1ccc([N+](=O)[O-])cc1: 3.1